# Conformers of NC[C@H]1C[C@H](Cl)C[C@H](O[C@@H]2CCc3n[nH]cc3C2)[C@@H]1OC(F)(F)F, calculated (isolated molecules, atoms numbered as in the SMILES, hydrogens last, ±0.004 eV)

conformer: shape | relative energy (eV)
1: H25-N1-C2-C3 -63°; N1-C2-C3-C4 -177°; C7-C8-O9-C10 133°; C8-O9-C10-C11 -170°; C8-C19-O20-C21 131°; C2 on C3 axial; Cl6 on C5 equatorial; O9 on C8 equatorial; O20 on C19 axial | 0.000
2: H25-N1-C2-C3 67°; N1-C2-C3-C4 63°; C7-C8-O9-C10 102°; C8-O9-C10-C11 -165°; C8-C19-O20-C21 129°; C2 on C3 axial; Cl6 on C5 equatorial; O9 on C8 equatorial; O20 on C19 axial | 0.059
3: H25-N1-C2-C3 69°; N1-C2-C3-C4 64°; C7-C8-O9-C10 67°; C8-O9-C10-C11 -106°; C8-C19-O20-C21 131°; C2 on C3 axial; Cl6 on C5 equatorial; O9 on C8 equatorial; O20 on C19 axial | 0.091
4: H25-N1-C2-C3 -65°; N1-C2-C3-C4 -179°; C7-C8-O9-C10 130°; C8-O9-C10-C11 59°; C8-C19-O20-C21 86°; C2 on C3 axial; Cl6 on C5 equatorial; O9 on C8 equatorial; O20 on C19 axial | 0.172
5: H25-N1-C2-C3 -74°; N1-C2-C3-C4 64°; C7-C8-O9-C10 58°; C8-O9-C10-C11 -179°; C8-C19-O20-C21 88°; C2 on C3 axial; Cl6 on C5 equatorial; O9 on C8 equatorial; O20 on C19 axial | 0.177